Distorted molecules, calculated positions (pm), displacements from the relaxed shape (pm), forces (nN, ±0.014) and work on the way back, half of force times distance (zJ). Atoms in the order of the SMILES, hydrogens last

C#C[C@@H](O)/C=C/C(=O)[C@@H]1CO1:

C1: at (-386.9, 7.0, 136.6); moved by (0.6, -0.9, 2.2); force (-0.297, -0.106, 0.054); work (0)
C2: at (-300.2, 67.2, 80.8); moved by (-3.0, -0.2, -0.4); force (2.050, 1.713, -1.095); work (3)
C3: at (-184.5, 138.6, 19.4); moved by (-0.8, 1.6, 0.6); force (0.511, -2.223, 1.974); work (1)
O4: at (-109.4, 211.2, 116.0); moved by (-0.8, 1.1, 2.5); force (-0.312, -0.949, 0.117); work (0)
C5: at (-102.5, 37.7, -56.9); moved by (-0.9, -1.2, 3.4); force (0.346, 0.532, -0.485); work (1)
C6: at (29.9, 26.6, -46.2); moved by (-0.4, 2.6, 0.7); force (0.220, -0.748, 0.874); work (1)
C7: at (98.5, -77.0, -128.4); moved by (-3.5, -1.6, 2.1); force (3.032, 1.855, 0.867); work (6)
O8: at (50.4, -140.3, -217.3); moved by (1.7, -0.4, 1.1); force (-2.022, -1.340, -1.588); work (2)
C9: at (246.2, -96.9, -104.0); moved by (-0.8, 1.1, -2.8); force (1.606, 0.221, 3.739); work (6)
C10: at (292.3, -123.6, 39.2); moved by (2.0, -4.4, 1.7); force (-2.460, 3.779, -3.752); work (14)
O11: at (318.4, 4.5, -27.1); moved by (2.2, 0.8, 1.7); force (-0.939, -2.206, -0.219); work (2)
H12: at (-466.8, -41.3, 182.2); moved by (1.1, 2.1, 1.2); force (-1.096, -0.786, 0.701); work (1)
H13: at (-216.8, 210.9, -49.4); moved by (6.6, -0.6, 1.2); force (-1.149, 1.645, -1.493); work (5)
H14: at (-93.8, 150.2, 189.5); moved by (-0.2, -3.1, 0.1); force (0.005, 0.484, -0.285); work (1)
H15: at (-152.4, -22.3, -132.8); moved by (2.3, -0.3, -0.3); force (-0.145, 0.092, 0.367); work (0)
H16: at (89.3, 83.1, 26.6); moved by (1.9, -1.2, 4.3); force (-0.486, -0.278, -0.756); work (2)
H17: at (307.1, -144.6, -180.0); moved by (4.7, 0.1, 1.6); force (-0.627, 0.239, -0.312); work (2)
H18: at (376.3, -182.6, 54.1); moved by (-0.6, -1.3, -1.7); force (2.084, -1.570, 0.512); work (0)
H19: at (217.9, -113.2, 115.2); moved by (1.0, 0.8, -1.7); force (-0.324, -0.354, 0.782); work (1)

Sum of the work: 49 zJ. Energy above the relaxed shape: 49 zJ

NC(=O)C1=CCC[C@@H]1C(=O)O:

N1: at (125.5, -161.7, -212.4); moved by (0.0, 0.0, 0.0); force (-0.351, 0.071, -0.170); work (0)
C2: at (18.0, -93.1, -168.5); moved by (0.0, 0.0, 0.0); force (0.621, -0.006, 0.584); work (0)
O3: at (-85.5, -86.5, -234.6); moved by (0.0, 0.0, 0.0); force (-1.143, 0.199, 0.366); work (0)
C4: at (29.8, -25.2, -37.7); moved by (0.0, 0.0, 0.0); force (0.018, -0.012, -0.114); work (0)
C5: at (115.7, -53.0, 61.2); moved by (0.0, 0.0, 0.0); force (-0.002, -0.002, 0.006); work (0)
C6: at (95.6, 38.0, 179.1); moved by (0.0, 0.0, 0.0); force (0.003, -0.037, -0.011); work (0)
C7: at (9.8, 151.0, 120.0); moved by (0.0, 0.0, 0.0); force (-0.069, -0.015, 0.108); work (0)
C8: at (-64.8, 86.5, 2.6); moved by (0.0, 0.0, 0.0); force (-0.406, -0.464, -0.758); work (0)
C9: at (-201.6, 32.0, 45.7); moved by (0.0, 0.0, 0.0); force (-0.473, 1.893, 5.165); work (0)
O10: at (-246.0, 48.3, 156.3); moved by (0.0, 0.0, 0.0); force (2.062, 2.398, 4.648); work (0)
O11: at (-286.6, -29.9, -23.8); moved by (-16.7, 3.7, 24.0); force (4.129, -3.971, -14.331); work (214)
H12: at (214.1, -154.7, -166.6); moved by (0.0, 0.0, 0.0); force (0.049, 0.040, 0.048); work (0)
H13: at (119.6, -205.8, -302.4); moved by (0.0, 0.0, 0.0); force (0.022, -0.009, 0.036); work (0)
H14: at (187.7, -133.8, 60.0); moved by (0.0, 0.0, 0.0); force (0.016, -0.024, 0.011); work (0)
H15: at (42.5, -15.3, 258.4); moved by (0.0, 0.0, 0.0); force (-0.015, 0.015, -0.026); work (0)
H16: at (189.7, 73.3, 221.0); moved by (0.0, 0.0, 0.0); force (0.012, 0.002, -0.008); work (0)
H17: at (-59.0, 194.2, 192.0); moved by (0.0, 0.0, 0.0); force (-0.049, -0.042, -0.014); work (0)
H18: at (75.1, 229.3, 81.4); moved by (0.0, 0.0, 0.0); force (-0.019, -0.028, -0.052); work (0)
H19: at (-82.2, 155.7, -80.1); moved by (0.0, 0.0, 0.0); force (0.024, 0.012, -0.001); work (0)
H20: at (-214.5, -45.7, -127.9); moved by (0.0, 0.0, 0.0); force (-4.430, -0.020, 4.514); work (0)

Sum of the work: 214 zJ. Energy above the relaxed shape: 265 zJ

COc1ccc([C@@H](CSC)N=O)cc1:

C1: at (226.9, 149.6, -326.2); moved by (0.0, 0.0, 0.0); force (0.327, -0.238, -0.055); work (0)
O2: at (103.7, 184.0, -265.7); moved by (0.0, 0.0, 0.0); force (0.564, -0.968, 0.207); work (0)
C3: at (51.2, 94.5, -178.2); moved by (0.0, 0.0, 0.0); force (-7.364, 10.446, -1.454); work (0)
C4: at (82.2, -17.6, -131.2); moved by (-28.3, 9.0, 12.9); force (21.365, -7.255, -9.554); work (397)
C5: at (46.9, -110.7, -52.7); moved by (0.0, 0.0, 0.0); force (-6.628, -5.382, 7.527); work (0)
C6: at (-73.3, -75.2, 6.4); moved by (0.0, 0.0, 0.0); force (-1.575, -1.111, 1.707); work (0)
C7: at (-136.1, -164.2, 109.6); moved by (0.0, 0.0, 0.0); force (-0.225, 0.084, 0.072); work (0)
C8: at (-140.2, -102.6, 249.6); moved by (0.0, 0.0, 0.0); force (-0.062, -0.033, 0.040); work (0)
S9: at (22.2, -79.9, 324.7); moved by (0.0, 0.0, 0.0); force (0.008, -0.001, -0.015); work (0)
C10: at (72.1, 79.8, 257.1); moved by (0.0, 0.0, 0.0); force (-0.006, 0.004, 0.065); work (0)
N11: at (-279.2, -186.6, 70.4); moved by (0.0, 0.0, 0.0); force (0.007, 0.000, 0.041); work (0)
O12: at (-308.3, -303.2, 61.2); moved by (0.0, 0.0, 0.0); force (-0.009, -0.020, -0.010); work (0)
C13: at (-132.5, 46.4, -29.7); moved by (0.0, 0.0, 0.0); force (-0.214, 0.047, 0.130); work (0)
C14: at (-71.2, 130.4, -120.9); moved by (0.0, 0.0, 0.0); force (-1.384, 1.903, -0.277); work (0)
H15: at (217.9, 57.8, -384.6); moved by (0.0, 0.0, 0.0); force (0.056, 0.079, 0.045); work (0)
H16: at (252.1, 232.1, -391.8); moved by (0.0, 0.0, 0.0); force (-0.060, 0.072, -0.012); work (0)
H17: at (305.5, 137.3, -251.3); moved by (0.0, 0.0, 0.0); force (-0.033, -0.012, -0.101); work (0)
H18: at (204.6, -56.9, -187.2); moved by (0.0, 0.0, 0.0); force (-4.984, 1.749, 2.192); work (0)
H19: at (93.7, -204.6, -26.2); moved by (0.0, 0.0, 0.0); force (0.447, 0.509, -0.588); work (0)
H20: at (-86.2, -261.2, 113.0); moved by (0.0, 0.0, 0.0); force (-0.017, 0.017, 0.000); work (0)
H21: at (-194.4, -169.6, 316.6); moved by (0.0, 0.0, 0.0); force (0.028, 0.025, -0.017); work (0)
H22: at (-193.1, -7.1, 247.9); moved by (0.0, 0.0, 0.0); force (0.018, -0.019, 0.000); work (0)
H23: at (160.4, 109.5, 313.2); moved by (0.0, 0.0, 0.0); force (0.000, -0.002, -0.016); work (0)
H24: at (96.5, 73.7, 151.5); moved by (0.0, 0.0, 0.0); force (0.003, 0.018, -0.025); work (0)
H25: at (-6.2, 153.6, 273.3); moved by (0.0, 0.0, 0.0); force (0.008, -0.011, -0.013); work (0)
H26: at (-227.1, 75.3, 13.9); moved by (0.0, 0.0, 0.0); force (0.028, -0.022, -0.011); work (0)
H27: at (-116.2, 224.3, -149.6); moved by (0.0, 0.0, 0.0); force (-0.300, 0.118, 0.124); work (0)

Sum of the work: 397 zJ. Energy above the relaxed shape: 464 zJ

OC[C@@H](Cl)CCCl:

O1: at (156.1, 191.7, 16.3); moved by (2.2, 2.1, -3.6); force (3.129, 3.394, 8.305); work (8)
C2: at (126.9, 115.2, -82.4); moved by (8.6, 9.3, 5.4); force (-9.603, -3.968, -2.338); work (66)
C3: at (52.7, -20.9, -38.4); moved by (5.0, -0.1, 5.0); force (3.538, -6.471, -4.516); work (2)
Cl4: at (173.3, -131.0, 69.9); moved by (10.4, -13.7, 13.5); force (-0.773, 1.776, -1.328); work (25)
C5: at (-70.5, -17.0, 30.5); moved by (7.9, -24.0, -5.4); force (-3.477, 13.744, 8.155); work (201)
C6: at (-161.7, -120.2, 90.4); moved by (-6.0, -3.4, 14.8); force (15.370, -4.049, -6.856); work (90)
Cl7: at (-199.2, -195.8, -60.1); moved by (14.8, 10.2, 8.2); force (-2.522, -4.023, -3.620); work (54)
H8: at (215.6, 133.6, 66.8); moved by (-1.8, -7.9, -6.8); force (-0.027, 1.594, 1.114); work (10)
H9: at (208.1, 90.0, -131.4); moved by (2.8, 10.4, 17.0); force (6.189, -2.849, -4.744); work (46)
H10: at (61.8, 174.8, -145.9); moved by (12.3, 11.6, 4.0); force (-0.678, -0.889, -0.804); work (11)
H11: at (32.3, -103.2, -129.2); moved by (6.4, -20.3, 0.9); force (1.611, 3.931, 2.936); work (33)
H12: at (-118.2, 75.6, -23.2); moved by (24.1, 4.4, 1.9); force (-0.454, -3.298, 1.053); work (12)
H13: at (-50.5, 76.4, 150.7); moved by (1.9, 13.8, 24.7); force (-0.064, -3.738, -4.348); work (80)
H14: at (-245.6, -91.0, 120.8); moved by (-1.7, -0.1, -12.4); force (-9.758, 4.062, 5.846); work (28)
H15: at (-88.1, -189.8, 137.7); moved by (6.2, -3.7, 5.5); force (-2.479, 0.781, 1.143); work (6)

Sum of the work: 672 zJ. Energy above the relaxed shape: 762 zJ